Distorted molecules: computed positions (Å) and forces (eV/Å, ±0.009); atoms in the order of the SMILES, hydrogens last

**O=C(O)C[C@@H](Br)CF**

Energy above the relaxed shape: 0.20 eV

14
positions, forces
O 2.13 0.05 1.18 -2.87 0.24 1.56
C 0.94 0.14 1.56 2.66 -0.26 -2.98
O 0.54 0.19 2.81 0.72 -0.02 0.88
C -0.19 0.25 0.56 -0.38 0.61 0.55
C 0.11 -0.35 -0.79 0.41 0.43 -0.21
Br 0.14 -2.27 -0.68 0.08 -0.34 0.02
C -0.91 0.00 -1.85 -1.36 -0.84 1.62
F -1.01 1.35 -1.96 0.20 0.81 -0.33
H 1.37 0.14 3.33 -0.50 0.03 -0.05
H -1.08 -0.22 1.00 -0.05 0.11 -0.06
H -0.42 1.34 0.44 0.16 -0.69 0.07
H 1.10 -0.04 -1.12 0.03 -0.10 0.10
H -0.66 -0.46 -2.77 0.20 -0.10 -0.77
H -1.91 -0.36 -1.50 0.69 0.12 -0.39

**C/C(O)=C/C(=O)CCCO**

Energy above the relaxed shape: 0.43 eV

22
positions, forces
C 2.95 0.16 2.45 -0.43 -1.01 -0.21
C 1.95 -0.51 1.51 1.01 8.52 -1.14
O 1.78 -1.71 1.64 -0.73 -5.26 0.57
C 1.30 0.32 0.56 0.13 -1.90 0.65
C 0.35 -0.30 -0.33 0.32 0.64 0.21
O 0.10 -1.51 -0.28 0.06 -0.47 0.19
C -0.31 0.57 -1.38 -0.02 0.00 -0.07
C -1.55 -0.06 -2.00 0.01 0.00 -0.01
C -2.71 -0.13 -1.04 -0.02 0.01 0.00
O -3.05 1.21 -0.68 -0.02 0.01 0.01
H 3.08 1.23 2.30 -0.22 -0.14 -0.21
H 2.63 -0.03 3.47 0.08 0.03 0.10
H 3.91 -0.34 2.31 0.10 0.04 0.08
H 1.11 -1.97 0.95 -0.42 -0.31 -0.38
H 1.48 1.38 0.49 0.16 -0.12 0.22
H 0.44 0.76 -2.14 -0.01 -0.01 0.00
H -0.56 1.53 -0.93 0.00 -0.02 0.00
H -1.32 -1.07 -2.33 0.00 0.00 0.00
H -1.85 0.52 -2.87 -0.01 0.00 0.00
H -3.56 -0.62 -1.51 0.01 0.00 -0.01
H -2.43 -0.70 -0.15 0.00 -0.01 0.00
H -3.76 1.19 -0.03 0.02 -0.01 -0.01

**CCC(=N)Cc1ccc(Cl)cc1**

Energy above the relaxed shape: 1.40 eV

24
positions, forces
C -2.29 -1.33 -1.98 -1.19 1.04 -0.34
C -0.99 -0.67 -1.76 1.28 -1.82 0.87
C -1.07 0.66 -1.15 3.68 0.62 -1.00
N -2.03 1.40 -0.95 -4.61 0.06 -0.11
C 0.27 1.30 -0.93 2.62 -0.51 1.98
C 0.95 0.70 0.42 -5.95 3.18 -1.31
C 2.04 0.01 0.50 4.37 -1.58 -6.06
C 2.53 -0.56 1.59 0.98 -1.82 2.62
C 1.82 -0.40 2.76 1.10 0.16 -0.52
Cl 2.44 -1.03 4.21 0.16 -0.35 0.74
C 0.72 0.40 2.75 -2.39 0.80 3.41
C 0.18 0.90 1.58 1.68 -0.33 0.00
H -2.93 -1.38 -1.12 0.09 -0.08 0.68
H -2.89 -0.74 -2.68 -0.01 -0.13 -0.41
H -2.18 -2.31 -2.35 0.11 -1.28 -0.64
H -0.39 -1.33 -1.04 -0.40 0.76 -0.65
H -0.35 -0.64 -2.66 -0.45 0.12 0.35
H -2.92 0.87 -1.23 1.28 1.09 0.69
H 0.22 2.39 -0.75 -0.50 -0.30 -0.13
H 1.02 1.17 -1.73 -0.65 -0.27 0.16
H 2.62 -0.17 -0.53 -1.12 0.39 2.27
H 3.40 -1.21 1.58 0.08 0.18 -0.07
H 0.26 0.61 3.83 0.62 -0.40 -2.53
H -0.71 1.47 1.57 -0.76 0.48 -0.01

**C=C(C)/C=C/C=C\S(C)(=O)=O**

Energy above the relaxed shape: 8.24 eV

23
positions, forces
C -0.60 -2.90 -2.26 -2.41 -8.21 -7.10
C -0.73 -2.26 -1.19 4.87 8.22 -7.26
C -1.09 -2.51 0.02 -5.99 -3.82 6.51
C -0.15 -0.81 -1.60 -2.54 -2.74 6.48
C -0.15 0.06 -0.54 -0.56 -1.55 0.85
C 0.45 1.25 -0.85 -0.17 7.51 5.86
C 0.49 2.52 0.17 -0.18 -7.04 -7.29
S 0.11 2.41 1.70 -2.98 4.48 3.89
C 1.70 1.94 2.51 -10.02 -9.21 1.86
O -1.05 1.37 1.75 3.76 3.17 1.29
O 0.04 4.02 2.09 -0.44 -5.96 -0.70
H -1.15 -4.01 -2.39 1.68 2.41 0.86
H -0.32 -2.65 -3.32 0.02 0.59 1.67
H -0.27 -2.28 0.70 -0.40 -0.31 0.80
H -1.49 -3.67 -0.06 1.19 2.67 1.14
H -2.07 -1.88 0.17 1.81 -0.95 0.72
H 0.14 -0.56 -2.54 0.81 0.43 -2.52
H -0.56 -0.15 0.60 1.20 0.57 -3.54
H 0.83 1.67 -1.73 0.35 -0.63 -1.40
H 1.08 3.24 -0.22 1.48 2.52 -0.64
H 2.42 2.52 2.36 5.78 4.74 -1.29
H 1.64 0.82 2.09 1.42 2.21 0.56
H 1.27 1.72 3.54 1.33 0.91 -0.75

**OC(=S)CC1CCC1**

Energy above the relaxed shape: 3.67 eV

18
positions, forces
O -2.38 1.43 -0.86 2.15 0.52 2.86
C -1.51 1.69 0.31 -0.32 -1.83 -4.26
S -1.97 2.21 1.71 -0.83 0.58 1.38
C -0.12 1.32 -0.11 0.52 10.18 -0.85
C 0.18 0.06 -0.41 -2.21 -10.06 -1.89
C -0.02 -0.94 0.75 -1.07 -2.31 0.88
C 1.12 -1.82 0.30 3.43 -2.50 0.27
C 1.50 -0.73 -0.62 2.18 5.26 -2.14
H -3.20 1.52 -0.39 -1.40 0.10 -0.12
H -0.06 1.89 -1.28 0.31 -0.56 3.41
H 0.54 1.82 0.70 -0.45 -0.58 -1.48
H -0.58 -0.23 -1.18 0.74 -0.14 0.22
H 0.25 -0.47 1.62 0.81 1.33 2.32
H -0.92 -1.51 1.05 -0.07 0.69 -0.81
H 2.18 -2.26 0.99 -3.63 1.35 -1.65
H 0.86 -2.64 -0.37 -0.52 -0.55 0.59
H 1.78 -0.77 -1.75 -0.02 -0.49 2.26
H 2.16 -0.01 -0.05 0.39 -0.98 -0.98

**CC(C)CC(O)(O)CF**

Energy above the relaxed shape: 0.32 eV

22
positions, forces
C 0.89 -0.21 2.29 1.74 0.82 1.52
C 0.36 -0.46 0.94 -1.38 -1.98 -0.69
C 1.27 -1.47 0.19 -0.84 0.35 1.36
C 0.14 0.85 0.21 -1.26 -0.98 -0.01
C -0.64 0.77 -1.12 2.41 0.01 0.30
O 0.19 0.17 -2.11 0.85 0.95 -0.58
O -0.91 2.09 -1.46 -0.87 0.46 -0.88
C -1.86 -0.07 -1.08 -0.28 -0.68 0.79
F -2.59 0.16 -2.21 -0.53 0.15 -0.60
H 1.05 -1.12 2.88 0.01 0.03 -0.27
H 0.29 0.44 2.91 -0.37 0.13 -0.07
H 1.88 0.32 2.23 -0.59 -0.52 0.02
H -0.64 -1.00 1.12 0.86 0.74 -0.43
H 1.49 -2.35 0.80 -0.35 0.02 0.00
H 2.19 -1.00 0.04 1.43 0.69 -0.43
H 0.87 -1.74 -0.74 -0.38 -0.40 -0.91
H 1.08 1.33 0.07 0.60 0.38 -0.41
H -0.45 1.48 0.86 -0.24 0.43 0.31
H 0.92 0.81 -2.33 -1.20 -0.93 0.43
H -1.50 2.07 -2.24 0.45 0.02 0.58
H -1.63 -1.14 -1.04 0.04 0.34 0.04
H -2.46 0.22 -0.21 -0.10 -0.06 -0.06

**O=c1ccoc(Cc2ccccc2)c1**

Energy above the relaxed shape: 0.49 eV

24
positions, forces
O -3.11 1.77 1.37 -0.25 -0.01 -0.37
C -2.02 1.42 1.77 0.48 0.12 0.78
C -1.57 1.64 3.16 3.13 -2.11 -2.06
C -0.33 1.19 3.52 -0.50 0.73 0.99
O 0.58 0.57 2.73 -1.47 0.03 -1.69
C 0.14 0.36 1.40 3.69 -1.44 1.23
C 1.23 -0.38 0.65 1.05 0.52 0.55
C 0.91 -0.67 -0.79 0.12 1.00 0.54
C 0.25 -1.83 -1.15 0.58 0.57 0.50
C -0.06 -2.02 -2.47 -1.58 -2.56 -1.64
C 0.23 -1.11 -3.48 0.85 1.05 0.79
C 0.90 0.07 -3.12 -0.36 -0.57 1.21
C 1.21 0.28 -1.76 0.53 0.64 -0.97
C -1.01 0.73 0.93 -3.22 1.13 -0.90
H -2.15 2.11 3.85 -1.56 1.18 1.71
H 0.11 1.30 4.52 -0.47 0.03 -0.48
H 1.50 -1.29 1.19 -0.39 0.00 -0.05
H 2.17 0.23 0.74 -0.88 -0.30 -0.26
H 0.03 -2.54 -0.39 -0.23 -0.43 0.07
H -0.57 -2.99 -2.75 0.61 1.28 0.27
H -0.01 -1.28 -4.51 -0.20 -0.29 -0.26
H 1.16 0.81 -3.83 0.08 0.28 -0.40
H 1.74 1.22 -1.48 -0.47 -0.80 -0.08
H -1.32 0.54 -0.10 0.46 -0.05 0.50

**O=P(O)(O)O[C@@H]1CCC[C@@H](c2ccccc2)C1**

Energy above the relaxed shape: 0.52 eV

34
positions, forces
O 4.22 0.77 -0.05 -4.68 2.82 -2.82
P 3.00 1.51 -0.78 4.21 -2.56 2.50
O 2.02 2.32 0.16 0.16 -0.09 0.01
O 3.40 2.60 -1.85 0.06 -0.13 0.15
O 2.01 0.59 -1.59 0.20 0.07 0.11
C 1.71 -0.76 -1.12 -0.02 -0.17 0.04
C 1.01 -1.45 -2.28 0.00 0.03 0.01
C -0.35 -0.82 -2.56 -0.02 -0.02 0.02
C -1.22 -0.80 -1.31 0.01 0.02 -0.02
C -0.52 -0.06 -0.17 0.00 -0.03 0.00
C -1.36 0.01 1.08 0.00 0.02 0.00
C -1.72 1.25 1.62 -0.02 0.00 0.03
C -2.50 1.33 2.77 0.02 0.02 -0.04
C -2.92 0.17 3.41 -0.02 0.03 0.02
C -2.56 -1.07 2.89 -0.01 -0.05 0.01
C -1.79 -1.15 1.74 0.01 -0.01 -0.01
C 0.84 -0.71 0.12 -0.02 0.01 -0.03
H 2.49 2.69 0.91 0.01 0.00 0.02
H 4.22 2.37 -2.29 0.05 -0.01 -0.01
H 2.66 -1.24 -0.90 0.00 0.03 0.00
H 1.65 -1.41 -3.16 0.01 0.00 -0.01
H 0.89 -2.50 -2.00 0.00 0.01 0.00
H -0.85 -1.38 -3.36 0.00 0.00 -0.01
H -0.21 0.20 -2.92 0.00 0.01 0.00
H -2.18 -0.33 -1.52 0.00 0.00 0.00
H -1.44 -1.83 -0.99 0.00 0.00 0.00
H -0.34 0.96 -0.50 0.00 0.01 0.00
H -1.39 2.15 1.12 -0.01 0.00 0.00
H -2.77 2.30 3.17 0.00 -0.01 0.00
H -3.52 0.23 4.31 0.01 -0.01 0.00
H -2.89 -1.98 3.38 0.01 0.02 -0.01
H -1.52 -2.12 1.34 0.00 0.00 0.00
H 1.35 -0.18 0.92 0.02 0.00 0.02
H 0.69 -1.74 0.45 0.01 0.01 0.00